Calculated geometry (gas phase, Å, at the energy minimum)

24
C10H11ClOS
C 2.2462 -0.1655 -0.3611
C -0.9034 3.0104 -0.9360
H -0.7372 3.9604 -1.4218
H -3.1864 1.4645 1.0376
O 1.9011 -3.1259 -0.8071
C -2.0512 2.8104 -0.1824
H 2.5828 0.8041 -0.0250
C -2.2882 1.5991 0.4533
C 0.0176 1.9757 -1.0537
H 0.9140 2.1239 -1.6409
C 0.7760 -0.3683 -0.5964
H -1.5356 -0.3693 0.8204
C 1.4335 -0.9712 0.6092
H 1.2286 -0.5556 1.5874
H 2.9168 -0.7137 -1.0071
H -0.6400 -2.7910 0.2916
C 0.0321 -3.1957 1.0462
C -0.1957 0.7481 -0.4290
H 0.5551 -1.0839 -1.3812
Cl -3.2059 4.0914 -0.0302
C -1.3568 0.5763 0.3248
S 1.7133 -2.7376 0.6126
H -0.2019 -2.8050 2.0361
H -0.0146 -4.2815 1.0523
SMILES: C[S@@](=O)[C@H]1C[C@@H]1c1ccc(Cl)cc1

36
C13H17N3O3
H -3.5867 0.7844 -2.3369
O -4.0453 2.6439 -1.7404
N -0.1783 -0.9086 0.1642
H -1.4449 3.7830 -1.4657
C 2.2114 -3.3915 2.7162
H -3.0036 4.4227 -3.2478
N 1.6032 -3.4414 1.5037
H -0.6595 0.0648 -2.1168
H -0.3221 -3.3954 2.2222
C -2.1582 3.7965 -3.5167
C 0.0539 0.6425 1.7705
C -2.3948 2.2787 -3.4455
C -3.4289 1.8728 -2.4374
N -0.1995 0.4074 0.4557
H 4.1249 -2.6571 4.3394
H -0.2610 2.0165 -3.6689
C -0.6796 1.1018 -1.8049
H -0.4550 2.3839 -0.1269
H 3.8862 -4.4073 4.4667
C -0.9502 2.1448 -2.8320
H 0.0661 1.6455 2.1598
H -2.5640 1.7279 -4.3713
O 3.5373 -3.6008 2.5861
C 0.2496 -0.5766 2.3682
H 5.2859 -3.7684 3.5631
H 0.4737 -0.7879 3.3980
H 2.2060 -3.3741 0.7025
H -0.1342 4.2329 -2.5797
C 0.2266 -2.9975 1.3722
O 1.6508 -3.2099 3.7739
C -1.0382 3.6401 -2.4655
H -0.1843 -3.4226 0.4598
C 4.2467 -3.6070 3.8260
H -1.7670 4.0876 -4.4891
C 0.0910 -1.5097 1.3186
C -0.4582 1.3784 -0.5212
SMILES: COC(=O)NCc1ccn(/C=C/[C@@H]2CC[C@@H]2C=O)n1